Computed geometry and vibrations of O=C(O)[C@H]1CCc2[nH]c(Cc3ccccc3)cc21, C15H15NO2 (isolated molecules, Å, at the energy minimum)

Harmonic vibrations (cm^-1): 14, 20, 41, 53, 78, 82, 167, 196, 226, 241, 279, 319, 338, 403, 410, 451, 472, 494, 540, 585, 596, 626, 633, 661, 667, 703, 713, 725, 757, 785, 794, 809, 834, 862, 877, 920, 924, 942, 946, 989, 1005, 1007, 1019, 1040, 1050, 1058, 1098, 1112, 1143, 1159, 1172, 1184, 1190, 1198, 1211, 1229, 1255, 1260, 1290, 1312, 1318, 1339, 1343, 1364, 1392, 1406, 1449, 1481, 1483, 1492, 1499, 1526, 1532, 1547, 1633, 1634, 1653, 1809, 3030, 3041, 3066, 3075, 3085, 3086, 3133, 3169, 3172, 3186, 3196, 3208, 3247, 3660, 3772
Zero-point energy: 170.4 kcal/mol
Entropy at 298.15 K (vibrations below 60 cm^-1 counted as 60): 523.4 J/(mol K)
Rotational constants (GHz): 0.934, 0.203, 0.199

33
O=C(O)[C@H]1CCc2[nH]c(Cc3ccccc3)cc21
C 2.57 -2.04 2.23
C -1.77 1.07 -4.28
C -2.33 -0.13 -0.18
H 1.62 -1.07 3.85
C -1.48 -0.55 -2.51
N -0.09 0.83 0.36
O 3.55 -2.03 1.53
C 2.32 1.19 1.41
H 2.33 2.27 1.55
C 1.88 -0.83 2.81
C 0.69 -0.49 1.96
H -1.10 -1.86 1.93
C -1.03 -0.15 0.57
C -0.57 -1.00 1.55
H 3.81 0.22 2.71
C 2.74 0.45 2.70
H -2.77 -1.13 -0.12
H -1.09 -1.50 -2.17
H -3.18 2.15 -1.39
H -0.15 1.53 -0.35
H -0.76 -0.81 -4.51
C -2.64 1.50 -2.07
C 0.96 0.62 1.20
C -2.16 0.28 -1.62
H 2.99 0.95 0.58
H 2.41 -3.89 2.11
H 2.52 1.08 3.56
O 1.94 -3.18 2.56
H -2.83 2.85 -3.73
C -1.29 -0.16 -3.83
H -1.62 1.37 -5.30
H -3.04 0.55 0.30
C -2.45 1.90 -3.40